Electron affinities of radicals (computed, isolated molecules, 298.15 K, from a machine-learned potential, ±3 kJ/mol):

{"radical": "[CH2]C(=O)c1ccc2ccc(S(C)(=O)=O)cc2n1", "anion": "[CH2-]C(=O)c1ccc2ccc(S(C)(=O)=O)cc2n1", "electron_affinity_kj_per_mol": 233.3}
{"radical": "[CH2]S(=O)(=O)c1ccc2ccc(C(C)=O)nc2c1", "anion": "[CH2-]S(=O)(=O)c1ccc2ccc(C(C)=O)nc2c1", "electron_affinity_kj_per_mol": 260.8}